# Geometry and vibrations (computed, isolated molecules, Å, at the energy minimum)

## O=C(CO)CC1CCC1, C7H12O2

Vibrational wavenumbers, cm⁻¹: 23, 63, 109, 113, 175, 272, 316, 359, 408, 433, 487, 631, 697, 768, 795, 816, 884, 915, 937, 954, 980, 992, 1048, 1090, 1132, 1153, 1162, 1205, 1219, 1257, 1259, 1262, 1276, 1283, 1300, 1313, 1358, 1417, 1453, 1463, 1484, 1492, 1497, 1519, 1768, 3006, 3020, 3038, 3048, 3050, 3055, 3070, 3077, 3114, 3126, 3137, 3713
Zero-point energy: 478 kJ/mol
Entropy at 298.15 K (vibrations below 60 cm^-1 counted as 60): 404.7 J/(mol K)
Rotational constants (GHz): 4.970, 0.728, 0.677

21
O=C(CO)CC1CCC1
O -1.62 -0.23 1.44
C -0.66 0.84 -1.45
H 1.84 0.08 -1.86
C -0.42 -0.21 1.63
H 1.19 -1.44 -2.49
C 0.59 -0.37 0.53
H 0.75 -0.86 3.29
O -0.94 0.09 3.96
C -0.02 -0.43 -0.85
H 1.17 -1.27 0.74
H 0.73 0.89 3.05
H -1.73 0.97 -1.34
H -0.81 -0.19 -3.37
H -0.73 -1.25 -0.90
H -0.15 1.74 -1.08
C 0.10 -0.01 3.04
H -1.75 0.04 3.44
H 0.30 1.19 -3.48
H 1.30 0.46 0.60
C -0.09 0.41 -2.82
C 0.93 -0.47 -2.07

## CN(C)c1nnccc1Cl, C6H8ClN3

Vibrational wavenumbers, cm⁻¹: 89, 111, 147, 206, 222, 261, 302, 328, 367, 425, 454, 530, 582, 611, 694, 786, 816, 859, 970, 975, 1062, 1082, 1090, 1124, 1159, 1179, 1188, 1223, 1263, 1336, 1400, 1450, 1453, 1488, 1495, 1502, 1508, 1535, 1567, 1611, 2994, 3019, 3100, 3101, 3157, 3172, 3200, 3218
Zero-point energy: 367 kJ/mol
Entropy at 298.15 K (vibrations below 60 cm^-1 counted as 60): 397.5 J/(mol K)
Rotational constants (GHz): 1.391, 1.249, 0.702

18
CN(C)c1nnccc1Cl
H 2.30 -0.30 2.67
C 0.20 -0.21 0.02
H 1.55 -2.70 2.49
Cl 1.71 1.89 0.98
C 1.12 0.27 0.99
H -2.17 1.35 -0.19
C 1.60 -0.62 1.91
H -1.17 0.67 -2.84
C 1.20 -1.95 1.80
C -0.96 -0.07 -2.07
N -0.10 -1.51 -0.03
N 0.40 -2.38 0.84
H -1.28 2.44 -1.27
N -0.34 0.62 -0.95
H -1.89 -0.57 -1.79
C -1.17 1.71 -0.47
H -0.29 -0.82 -2.47
H -0.72 2.20 0.38